## Enthalpies of homolysis (computed, gas phase, 298.15 K, some bonds left out, machine-learned potential, ±0.5 kcal/mol)

### C=C(C=CC(C)(C)C)Cc1ccccc1

bond: radicals formed, enthalpy of homolysis (kcal/mol)
C-C: C=[C]Cc1ccccc1 + [CH]=CC(C)(C)C, 113.7
C-H: C=C(C=CC(C)(C)C)Cc1cc[c]cc1 + [H] (hydrogen atom), 112.9
C-H: [CH]=C(C=CC(C)(C)C)Cc1ccccc1 + [H] (hydrogen atom), 112.6
C-H: C=C(C=CC(C)(C)C)Cc1[c]cccc1 + [H] (hydrogen atom), 112.4
C-H: C=C(C=CC(C)(C)C)Cc1c[c]ccc1 + [H] (hydrogen atom), 112.4
C-H: C=C(C=[C]C(C)(C)C)Cc1ccccc1 + [H] (hydrogen atom), 107.3
C-H: [CH2]C(C)(C)C=CC(=C)Cc1ccccc1 + [H] (hydrogen atom), 102.2
C-H: C=C([C]=CC(C)(C)C)Cc1ccccc1 + [H] (hydrogen atom), 100.7
C-C: [CH]=CC(=C)Cc1ccccc1 + C[C](C)C (tert-butyl radical), 98.4
C-C: [CH2]C(=C)C=CC(C)(C)C + [c]1ccccc1 (phenyl radical), 91.9
C-H: C=C([CH]c1ccccc1)C=CC(C)(C)C + [H] (hydrogen atom), 84.6
C-C: C=[C]C=CC(C)(C)C + [CH2]c1ccccc1 (benzyl radical), 80.9
C-C: C=C(C=C[C](C)C)Cc1ccccc1 + [CH3] (methyl radical), 68.8

### C=C(C=CC(C)C)CCl

C-C: C=[C]CCl + [CH]=CC(C)C, 113.4
C-H: [CH]=C(C=CC(C)C)CCl + [H] (hydrogen atom), 112.9
C-H: C=C(C=[C]C(C)C)CCl + [H] (hydrogen atom), 108.4
C-H: C=C([C]=CC(C)C)CCl + [H] (hydrogen atom), 103.1
C-H: [CH2]C(C)C=CC(=C)CCl + [H] (hydrogen atom), 102.0
C-C: [CH]=CC(=C)CCl + C[CH]C (isopropyl radical), 100.2
C-C: C=[C]C=CC(C)C + [CH2]Cl, 89.6
C-H: C=C([CH]Cl)C=CC(C)C + [H] (hydrogen atom), 87.1
C-H: C=C(C=C[C](C)C)CCl + [H] (hydrogen atom), 78.5
C-Cl: [CH2]C(=C)C=CC(C)C + [Cl] (chlorine atom), 72.4
C-C: C=C(C=C[CH]C)CCl + [CH3] (methyl radical), 70.6

### C=C(C=CC(C)C)c1ccc(C)cc1

C-H: [CH]=C(C=CC(C)C)c1ccc(C)cc1 + [H] (hydrogen atom), 112.7
C-H: C=C(C=CC(C)C)c1[c]cc(C)cc1 + [H] (hydrogen atom), 112.4
C-H: C=C(C=[C]C(C)C)c1ccc(C)cc1 + [H] (hydrogen atom), 108.6
C-C: C=[C]c1ccc(C)cc1 + [CH]=CC(C)C, 107.4
C-C: C=[C]C=CC(C)C + Cc1cc[c]cc1, 105.6
C-C: C=C(C=CC(C)C)c1cc[c]cc1 + [CH3] (methyl radical), 103.3
C-H: [CH2]C(C)C=CC(=C)c1ccc(C)cc1 + [H] (hydrogen atom), 101.9
C-H: C=C([C]=CC(C)C)c1ccc(C)cc1 + [H] (hydrogen atom), 101.3
C-C: [CH]=CC(=C)c1ccc(C)cc1 + C[CH]C (isopropyl radical), 100.6
C-H: [CH2]c1ccc(C(=C)C=CC(C)C)cc1 + [H] (hydrogen atom), 89.0
C-H: C=C(C=C[C](C)C)c1ccc(C)cc1 + [H] (hydrogen atom), 78.2
C-C: C=C(C=C[CH]C)c1ccc(C)cc1 + [CH3] (methyl radical), 69.1

### C=C(C=CC(C)C)c1ccc([N+](=O)[O-])cc1

C-H: C=C(C=CC(C)C)c1c[c]c([N+](=O)[O-])cc1 + [H] (hydrogen atom), 115.3
C-H: C=C(C=CC(C)C)c1[c]cc([N+](=O)[O-])cc1 + [H] (hydrogen atom), 113.4
C-H: [CH]=C(C=CC(C)C)c1ccc([N+](=O)[O-])cc1 + [H] (hydrogen atom), 112.6
C-H: C=C(C=[C]C(C)C)c1ccc([N+](=O)[O-])cc1 + [H] (hydrogen atom), 107.9
C-C: C=[C]c1ccc([N+](=O)[O-])cc1 + [CH]=CC(C)C, 106.1
C-C: C=[C]C=CC(C)C + O=[N+]([O-])c1cc[c]cc1, 106.0
C-H: [CH2]C(C)C=CC(=C)c1ccc([N+](=O)[O-])cc1 + [H] (hydrogen atom), 102.6
C-H: C=C([C]=CC(C)C)c1ccc([N+](=O)[O-])cc1 + [H] (hydrogen atom), 100.9
C-C: [CH]=CC(=C)c1ccc([N+](=O)[O-])cc1 + C[CH]C (isopropyl radical), 99.9
C-H: C=C(C=C[C](C)C)c1ccc([N+](=O)[O-])cc1 + [H] (hydrogen atom), 77.8
C-N: C=C(C=CC(C)C)c1cc[c]cc1 + O=[N+][O-], 73.7
C-C: C=C(C=C[CH]C)c1ccc([N+](=O)[O-])cc1 + [CH3] (methyl radical), 69.9

### C=C(C=CC(F)(F)F)C1CC1

C-C: C=[C]C1CC1 + [CH]=CC(F)(F)F, 114.8
C-H: C=C(C=[C]C(F)(F)F)C1CC1 + [H] (hydrogen atom), 114.2
C-H: [CH]=C(C=CC(F)(F)F)C1CC1 + [H] (hydrogen atom), 112.8
C-F: C=C(C=C[C](F)F)C1CC1 + [F] (fluorine atom), 111.3
C-C: [CH]=CC(=C)C1CC1 + F[C](F)F, 110.6
C-H: C=C(C=CC(F)(F)F)C1[CH]C1 + [H] (hydrogen atom), 108.8
C-H: C=C([C]=CC(F)(F)F)C1CC1 + [H] (hydrogen atom), 103.4
C-C: C=[C]C=CC(F)(F)F + [CH]1CC1, 101.7
C-H: C=C(C=CC(F)(F)F)[C]1CC1 + [H] (hydrogen atom), 97.4

### C=C(C=CC(F)(F)F)[N+](=O)[O-]

C-C: C=[C][N+](=O)[O-] + [CH]=CC(F)(F)F, 119.6
C-H: C=C(C=[C]C(F)(F)F)[N+](=O)[O-] + [H] (hydrogen atom), 114.0
C-H: [CH]=C(C=CC(F)(F)F)[N+](=O)[O-] + [H] (hydrogen atom), 113.8
C-C: [CH]=CC(=C)[N+](=O)[O-] + F[C](F)F, 108.3
C-F: C=C(C=C[C](F)F)[N+](=O)[O-] + [F] (fluorine atom), 107.9
C-H: C=C([C]=CC(F)(F)F)[N+](=O)[O-] + [H] (hydrogen atom), 104.3
C-N: C=[C]C=CC(F)(F)F + O=[N+][O-], 57.5

### C=C(C=CC)CC

C-C: C=[C]CC + [CH]=CC, 113.2
C-H: [CH]=C(C=CC)CC + [H] (hydrogen atom), 112.4
C-H: C=C(C=[C]C)CC + [H] (hydrogen atom), 107.9
C-H: C=C([C]=CC)CC + [H] (hydrogen atom), 103.0
C-C: [CH]=CC(=C)CC + [CH3] (methyl radical), 101.5
C-H: [CH2]CC(=C)C=CC + [H] (hydrogen atom), 101.3
C-C: C=[C]C=CC + [CH2]C (ethyl radical), 90.4
C-H: C=C([CH]C)C=CC + [H] (hydrogen atom), 87.9
C-H: [CH2]C=CC(=C)CC + [H] (hydrogen atom), 82.7
C-C: [CH2]C(=C)C=CC + [CH3] (methyl radical), 77.9

### C=C(C=CC)c1ccc(N)cc1

C-H: C=C(C=CC)c1c[c]c(N)cc1 + [H] (hydrogen atom), 113.0
C-H: C=C(C=CC)c1[c]cc(N)cc1 + [H] (hydrogen atom), 112.7
C-H: [CH]=C(C=CC)c1ccc(N)cc1 + [H] (hydrogen atom), 112.0
C-H: C=C(C=[C]C)c1ccc(N)cc1 + [H] (hydrogen atom), 108.5
C-C: C=[C]c1ccc(N)cc1 + [CH]=CC, 106.3
C-C: C=[C]C=CC + Nc1cc[c]cc1, 105.2
C-N: C=C(C=CC)c1cc[c]cc1 + [NH2] (amino radical), 104.0
C-H: C=C([C]=CC)c1ccc(N)cc1 + [H] (hydrogen atom), 102.0
C-C: [CH]=CC(=C)c1ccc(N)cc1 + [CH3] (methyl radical), 101.8
N-H: C=C(C=CC)c1ccc([NH])cc1 + [H] (hydrogen atom), 89.9
C-H: [CH2]C=CC(=C)c1ccc(N)cc1 + [H] (hydrogen atom), 81.7